Electron affinities of radicals (computed, isolated molecules, 298.15 K, ±0.5 kcal/mol)

radical,anion,electron affinity (kcal/mol)
CC1[N]CC([N+](=O)[O-])O1,CC1[N-]CC([N+](=O)[O-])O1,43.3
CC1[N]CCC1C=O,CC1[N-]CCC1C=O,27.5
CC1NCC[C]1C=O,CC1NCC[C-]1C=O,38.4
CC1[N]CCC1P(C)C,CC1[N-]CCC1P(C)C,21.7